Calculated proton affinities (isolated molecules, 298.15 K, ±2 kJ/mol)

**CCOCP(C)c1ncc(C)cc1C#N**

ion formed,atom,proton affinity (kJ/mol)
CCOCP(C)c1[nH+]cc(C)cc1C#N,N,958.3
CCOC[PH+](C)c1ncc(C)cc1C#N,P,942.6
CCOCP(C)c1ncc(C)cc1C#[NH+],N,837.1

**OC1CCN(Cl)C1**

ion formed,atom,proton affinity (kJ/mol)
OC1CC[NH+](Cl)C1,N,896.4
[OH2+]C1CCN(Cl)C1,O,798.4

**NCC(Cc1ccco1)=NO**

ion formed,atom,proton affinity (kJ/mol)
[NH3+]CC(Cc1ccco1)=NO,N,946.3
NCC(Cc1ccco1)=[NH+]O,N,930.9